Geometry, calculated (isolated molecules, Å, at the energy minimum):

CC(=O)Oc1cccc(C(=O)CC(C)C)c1, C13H16O3

32
CC(=O)Oc1cccc(C(=O)CC(C)C)c1
C -1.808 0.355 -1.445
C 2.151 -0.764 -0.029
H -4.227 0.259 -0.131
C -3.357 0.048 0.493
H 3.000 -3.217 2.901
H 4.219 -0.260 0.096
C -0.561 1.010 -1.988
O 2.347 -1.876 0.783
H 0.060 -1.090 -0.297
C 3.123 1.086 -1.195
H 3.987 1.688 -1.440
C 0.904 -0.472 -0.560
O 0.732 -1.207 2.222
H -1.292 0.571 0.634
H 1.338 -3.324 3.537
H -3.184 -1.028 0.482
C -2.139 0.809 -0.014
O -0.623 1.865 -2.850
C 1.574 -1.998 1.901
C 1.882 1.400 -1.727
H -1.697 -0.731 -1.468
H 1.785 -4.110 2.001
H 1.751 2.242 -2.390
H -2.619 2.626 1.052
C -2.378 2.313 0.036
C 1.944 -3.245 2.642
H -3.212 2.587 -0.611
H -3.597 0.341 1.515
C 3.263 0.000 -0.334
H -2.626 0.625 -2.113
H -1.505 2.875 -0.293
C 0.766 0.624 -1.409

Rotational constants (GHz): 0.673, 0.383, 0.267

NC(O)(O)Cc1ccc(Cl)cc1, C8H10ClNO2

22
NC(O)(O)Cc1ccc(Cl)cc1
H -0.679 1.661 1.505
C -2.300 -0.626 -1.146
C 2.043 -0.187 -0.006
H 1.347 1.209 -1.441
H -3.059 1.017 1.722
O 1.932 -1.196 -0.971
Cl -4.708 -0.607 0.079
H -0.381 -0.626 -2.094
C 1.091 0.937 -0.418
C -3.040 -0.161 -0.066
H 1.307 1.793 0.219
C -2.467 0.659 0.893
N 1.812 -0.797 1.284
H 1.974 -0.120 2.018
C -0.965 -0.262 -1.260
H 2.245 -2.006 -0.558
H 0.852 -1.113 1.355
H 3.933 -0.283 0.303
C -1.127 1.012 0.763
C -0.358 0.561 -0.309
O 3.315 0.395 0.013
H -2.768 -1.260 -1.885

Rotational constants (GHz): 2.393, 0.356, 0.341